Calculated geometry and vibrations (gas phase, Å, at the energy minimum)

CC(=O)C[P@](c1ncncc1NN)[C@H](N)OC[C@@H]1CS[C@@H](C)N1, C13H23N6O2PS:

46
C13H23N6O2PS
C -0.344 3.909 -3.599
C -1.155 2.692 -3.250
O -2.353 2.740 -3.072
C -0.415 1.375 -3.155
P 0.625 1.248 -1.631
C 0.702 -0.589 -1.476
N -0.282 -1.332 -1.988
C -0.209 -2.651 -1.832
N 0.763 -3.314 -1.207
C 1.748 -2.579 -0.696
C 1.782 -1.183 -0.796
N 2.831 -0.438 -0.297
N 3.632 -0.933 0.749
C -0.687 1.605 -0.359
N -0.742 3.034 -0.256
O -0.300 0.903 0.817
C -1.163 1.144 1.917
C -0.993 0.052 2.959
C 0.510 -0.166 3.313
S 0.922 -1.868 2.847
C -0.628 -2.021 1.849
C -1.064 -3.461 1.736
N -1.604 -1.201 2.524
H 0.487 4.010 -2.901
H -0.971 4.794 -3.563
H 0.078 3.794 -4.598
H 0.271 1.275 -3.999
H -1.130 0.555 -3.162
H -1.015 -3.238 -2.250
H 2.536 -3.113 -0.181
H 2.646 0.545 -0.192
H 3.054 -1.438 1.418
H 4.325 -1.560 0.364
H -1.667 1.248 -0.692
H -1.566 3.372 0.218
H 0.092 3.410 0.174
H -2.205 1.148 1.583
H -0.932 2.115 2.367
H -1.533 0.389 3.844
H 0.688 -0.053 4.379
H 1.140 0.534 2.769
H -0.425 -1.589 0.872
H -0.300 -4.058 1.243
H -1.976 -3.519 1.144
H -1.253 -3.879 2.726
H -1.920 -1.709 3.342

Harmonic vibrations (cm^-1): 10, 31, 48, 52, 61, 69, 77, 87, 95, 107, 112, 122, 133, 150, 154, 170, 178, 224, 239, 256, 262, 277, 299, 310, 349, 360, 384, 400, 408, 441, 460, 478, 482, 497, 512, 519, 543, 562, 571, 584, 631, 652, 694, 723, 727, 744, 773, 780, 792, 817, 820, 854, 857, 871, 904, 910, 939, 945, 963, 967, 986, 1008, 1032, 1047, 1061, 1095, 1104, 1111, 1135, 1143, 1144, 1157, 1167, 1179, 1183, 1188, 1204, 1213, 1256, 1261, 1267, 1271, 1289, 1318, 1325, 1347, 1349, 1356, 1393, 1396, 1398, 1418, 1423, 1424, 1451, 1459, 1471, 1486, 1490, 1491, 1498, 1507, 1507, 1511, 1584, 1603, 1649, 1688, 1767, 2994, 3032, 3039, 3041, 3048, 3050, 3066, 3077, 3107, 3112, 3124, 3132, 3134, 3138, 3164, 3182, 3196, 3422, 3503, 3516, 3560, 3604, 3618
Zero-point energy: 993.5 kJ/mol
Entropy at 298.15 K (vibrations below 60 cm^-1 counted as 60): 703.2 J/(mol K)
Rotational constants (GHz): 0.336, 0.175, 0.151

CS[C@]12CCN[C@H]1CCC[C@H]2N(C(C)=O)C(C)C, C14H26N2OS:

44
C14H26N2OS
C -2.089 -0.087 2.180
S -0.326 0.118 2.491
C 0.542 -0.451 0.975
C 0.067 -1.840 0.547
C 0.686 -2.791 1.588
N 1.807 -2.069 2.226
C 1.962 -0.801 1.512
C 2.985 -0.954 0.393
C 3.005 0.253 -0.529
C 1.636 0.450 -1.163
C 0.571 0.672 -0.085
N -0.738 0.991 -0.664
C -1.356 2.194 -0.453
C -0.713 3.194 0.485
O -2.414 2.472 -1.001
C -1.286 0.092 -1.703
C -1.213 0.717 -3.093
C -2.694 -0.411 -1.402
H -2.340 -1.124 1.970
H -2.572 0.198 3.113
H -2.446 0.556 1.382
H -1.014 -1.931 0.484
H 0.467 -2.065 -0.443
H 1.041 -3.704 1.111
H -0.045 -3.076 2.344
H 1.540 -1.860 3.177
H 2.311 -0.031 2.206
H 3.958 -1.128 0.852
H 2.750 -1.853 -0.184
H 3.763 0.128 -1.303
H 3.278 1.148 0.039
H 1.401 -0.417 -1.784
H 1.633 1.321 -1.821
H 0.888 1.556 0.462
H 0.242 3.545 0.091
H -0.540 2.772 1.474
H -1.394 4.035 0.556
H -0.630 -0.774 -1.695
H -1.872 1.578 -3.157
H -0.197 1.030 -3.330
H -1.524 -0.017 -3.837
H -2.965 -1.157 -2.150
H -2.749 -0.883 -0.424
H -3.413 0.402 -1.439

Harmonic vibrations (cm^-1): 63, 68, 80, 94, 106, 126, 138, 153, 178, 197, 205, 213, 224, 229, 232, 243, 256, 268, 301, 332, 336, 374, 411, 422, 438, 451, 485, 503, 512, 612, 655, 669, 672, 725, 735, 744, 812, 839, 845, 879, 899, 907, 926, 936, 955, 955, 962, 976, 978, 987, 1010, 1023, 1044, 1059, 1066, 1100, 1120, 1134, 1143, 1157, 1166, 1170, 1187, 1199, 1228, 1241, 1247, 1251, 1290, 1307, 1329, 1339, 1345, 1353, 1356, 1359, 1369, 1383, 1386, 1394, 1398, 1401, 1412, 1420, 1470, 1475, 1477, 1482, 1490, 1491, 1494, 1495, 1501, 1502, 1506, 1511, 1513, 1525, 1530, 1705, 3020, 3030, 3038, 3040, 3044, 3044, 3048, 3050, 3052, 3059, 3081, 3085, 3094, 3095, 3107, 3114, 3116, 3120, 3123, 3130, 3134, 3150, 3157, 3163, 3166, 3551
Zero-point energy: 1032.8 kJ/mol
Entropy at 298.15 K (vibrations below 60 cm^-1 counted as 60): 581.5 J/(mol K)
Rotational constants (GHz): 0.556, 0.329, 0.292

CS[C@]12CCN[C@@H]1CCC[C@H]2N(C(C)=O)C(C)C, C14H26N2OS:

44
C14H26N2OS
C 2.218 -2.584 -1.343
S 1.204 -1.394 -2.237
C 0.087 -0.746 -0.925
C -0.694 -1.891 -0.282
C -1.845 -2.170 -1.287
N -1.886 -1.049 -2.250
C -1.061 -0.012 -1.649
C -0.579 1.081 -2.574
C 0.204 2.112 -1.754
C 1.259 1.496 -0.820
C 0.891 0.220 -0.022
N 0.282 0.480 1.288
C 0.671 -0.211 2.403
C 1.737 -1.278 2.265
O 0.184 0.012 3.503
C -0.743 1.531 1.447
C -2.085 0.993 1.934
C -0.250 2.687 2.311
H 2.957 -2.931 -2.061
H 2.741 -2.124 -0.507
H 1.642 -3.438 -0.997
H -0.097 -2.779 -0.085
H -1.097 -1.552 0.672
H -1.697 -3.107 -1.822
H -2.795 -2.236 -0.760
H -1.427 -1.350 -3.102
H -1.662 0.451 -0.857
H 0.052 0.655 -3.357
H -1.428 1.556 -3.065
H 0.715 2.803 -2.426
H -0.506 2.719 -1.192
H 1.615 2.250 -0.117
H 2.113 1.218 -1.437
H 1.843 -0.256 0.196
H 1.821 -1.759 3.234
H 1.485 -2.021 1.511
H 2.702 -0.841 2.004
H -0.898 1.920 0.448
H -2.818 1.799 1.916
H -2.449 0.196 1.286
H -2.006 0.612 2.948
H 0.692 3.080 1.930
H -0.986 3.491 2.293
H -0.106 2.366 3.339

Harmonic vibrations (cm^-1): 43, 53, 64, 78, 91, 120, 130, 167, 182, 196, 203, 214, 219, 222, 234, 238, 253, 289, 301, 307, 344, 364, 397, 445, 447, 470, 495, 504, 537, 605, 619, 637, 690, 709, 729, 745, 797, 828, 849, 862, 877, 905, 928, 931, 946, 957, 959, 968, 973, 990, 1015, 1042, 1055, 1069, 1081, 1095, 1111, 1134, 1141, 1161, 1166, 1175, 1184, 1202, 1228, 1244, 1255, 1280, 1299, 1313, 1326, 1343, 1347, 1355, 1361, 1366, 1369, 1380, 1392, 1396, 1398, 1411, 1412, 1419, 1469, 1472, 1478, 1483, 1486, 1488, 1492, 1499, 1502, 1503, 1507, 1510, 1518, 1522, 1528, 1709, 3008, 3039, 3040, 3043, 3046, 3046, 3049, 3055, 3056, 3073, 3079, 3092, 3102, 3103, 3106, 3112, 3124, 3124, 3127, 3135, 3140, 3146, 3155, 3167, 3172, 3510
Zero-point energy: 1032.7 kJ/mol
Entropy at 298.15 K (vibrations below 60 cm^-1 counted as 60): 588.1 J/(mol K)
Rotational constants (GHz): 0.536, 0.335, 0.296

C#CCCNC(=O)CC#N, C7H8N2O:

18
C7H8N2O
C -0.662 1.390 2.731
C -1.265 0.921 1.799
C -1.941 0.373 0.625
C -1.219 0.758 -0.667
N 0.144 0.270 -0.699
C 0.400 -1.012 -1.026
O -0.447 -1.801 -1.401
C 1.855 -1.472 -0.936
C 2.788 -0.467 -0.440
N 3.476 0.372 -0.041
H -0.147 1.796 3.565
H -1.982 -0.715 0.693
H -2.968 0.737 0.584
H -1.745 0.328 -1.516
H -1.191 1.840 -0.776
H 0.869 0.822 -0.272
H 1.879 -2.348 -0.290
H 2.156 -1.794 -1.932

Harmonic vibrations (cm^-1): 25, 42, 73, 116, 128, 174, 291, 331, 345, 352, 420, 482, 508, 561, 628, 649, 662, 672, 815, 877, 923, 952, 976, 1028, 1087, 1128, 1231, 1242, 1279, 1309, 1311, 1371, 1406, 1454, 1482, 1484, 1576, 1754, 2176, 2298, 3058, 3082, 3086, 3105, 3135, 3143, 3462, 3624
Zero-point energy: 366.7 kJ/mol
Entropy at 298.15 K (vibrations below 60 cm^-1 counted as 60): 429.6 J/(mol K)
Rotational constants (GHz): 1.728, 0.936, 0.681

COC(=O)[C@]1(C/N=N/[C@H]2CCCNC2)CSCO[C@]1(Br)NC(C)=O, C14H23BrN4O4S:

47
C14H23BrN4O4S
C -1.499 2.534 -1.660
O -0.907 1.236 -1.827
C 0.411 1.219 -1.690
O 1.078 2.185 -1.416
C 1.078 -0.160 -1.882
C 1.816 -0.466 -0.565
N 0.890 -0.404 0.569
N 1.335 0.238 1.530
C 0.391 0.325 2.642
C 1.104 -0.047 3.935
C 0.190 0.210 5.129
C -0.314 1.650 5.114
N -0.961 2.029 3.861
C -0.108 1.774 2.713
C 2.144 0.049 -2.968
S 1.388 0.521 -4.537
C 0.328 -0.923 -4.646
O -0.520 -1.081 -3.517
C 0.067 -1.263 -2.302
Br 1.263 -3.068 -2.501
N -0.884 -1.521 -1.335
C -2.004 -2.344 -1.382
C -2.382 -3.004 -2.675
O -2.644 -2.487 -0.361
H -1.276 2.923 -0.670
H -1.110 3.216 -2.411
H -2.564 2.381 -1.787
H 2.620 0.257 -0.428
H 2.217 -1.477 -0.611
H -0.455 -0.344 2.458
H 1.419 -1.090 3.900
H 2.006 0.564 4.018
H -0.666 -0.470 5.090
H 0.721 0.006 6.060
H 0.528 2.331 5.264
H -1.017 1.823 5.928
H -1.826 1.510 3.760
H -0.653 2.019 1.800
H 0.758 2.439 2.768
H 2.777 0.881 -2.668
H 2.747 -0.848 -3.086
H -0.336 -0.788 -5.493
H 0.925 -1.825 -4.767
H -0.635 -1.232 -0.393
H -2.762 -2.261 -3.372
H -1.522 -3.485 -3.136
H -3.153 -3.733 -2.453

Harmonic vibrations (cm^-1): 4, 22, 36, 43, 52, 68, 80, 86, 98, 101, 111, 128, 155, 163, 166, 191, 200, 217, 230, 238, 246, 250, 282, 308, 318, 342, 355, 375, 383, 393, 406, 435, 463, 473, 502, 511, 540, 555, 576, 608, 628, 674, 714, 748, 761, 777, 780, 795, 810, 832, 849, 875, 876, 892, 900, 934, 969, 978, 994, 1005, 1010, 1040, 1054, 1066, 1068, 1089, 1106, 1113, 1119, 1131, 1135, 1173, 1179, 1183, 1203, 1217, 1229, 1246, 1266, 1282, 1298, 1304, 1315, 1319, 1331, 1336, 1341, 1347, 1365, 1376, 1377, 1384, 1393, 1404, 1414, 1456, 1469, 1475, 1477, 1482, 1483, 1488, 1491, 1492, 1496, 1502, 1505, 1507, 1557, 1618, 1762, 1779, 3020, 3025, 3030, 3034, 3037, 3059, 3066, 3068, 3075, 3080, 3083, 3087, 3091, 3097, 3126, 3146, 3148, 3152, 3159, 3174, 3188, 3445, 3509
Zero-point energy: 1008.7 kJ/mol
Entropy at 298.15 K (vibrations below 60 cm^-1 counted as 60): 710.8 J/(mol K)
Rotational constants (GHz): 0.285, 0.117, 0.107

C[C@](CNO)(c1cc[nH]n1)[C@H](CN)[Si](C)(C)C, C11H24N4OSi:

41
C11H24N4OSi
C -0.636 2.147 0.863
C -0.879 0.643 0.720
C -2.406 0.432 0.850
N -3.138 0.954 -0.305
O -3.709 -0.137 -1.044
C -0.209 -0.107 1.841
C -0.384 -1.460 2.221
C 0.495 -1.658 3.259
N 1.127 -0.481 3.448
N 0.713 0.480 2.603
C -0.339 0.173 -0.662
C -0.822 -1.227 -1.110
N -1.489 -1.132 -2.419
Si 1.540 0.229 -0.961
C 2.361 1.888 -0.691
C 2.463 -1.048 0.050
C 1.769 -0.201 -2.776
H -1.016 2.499 1.822
H -1.167 2.664 0.064
H 0.416 2.401 0.817
H -2.723 0.962 1.753
H -2.668 -0.618 0.988
H -3.963 1.436 0.023
H -3.048 -0.308 -1.742
H -1.055 -2.190 1.804
H 0.710 -2.522 3.863
H 1.817 -0.256 4.140
H -0.778 0.878 -1.379
H -1.557 -1.623 -0.413
H 0.003 -1.948 -1.128
H -1.708 -2.056 -2.771
H -0.863 -0.708 -3.093
H 1.816 2.702 -1.171
H 3.362 1.855 -1.126
H 2.465 2.123 0.368
H 3.499 -1.098 -0.293
H 2.035 -2.047 -0.044
H 2.470 -0.784 1.107
H 1.417 -1.206 -3.016
H 1.249 0.507 -3.426
H 2.828 -0.159 -3.035

Harmonic vibrations (cm^-1): 24, 61, 82, 92, 102, 110, 143, 146, 166, 184, 199, 208, 216, 220, 232, 234, 252, 256, 272, 281, 306, 317, 335, 363, 379, 414, 469, 508, 521, 539, 617, 655, 666, 682, 693, 695, 726, 741, 760, 769, 774, 784, 853, 860, 865, 871, 873, 880, 896, 915, 944, 948, 978, 1004, 1022, 1044, 1065, 1078, 1096, 1108, 1135, 1157, 1183, 1194, 1221, 1230, 1281, 1283, 1287, 1292, 1296, 1325, 1351, 1379, 1392, 1410, 1424, 1431, 1456, 1463, 1466, 1471, 1475, 1477, 1480, 1484, 1496, 1505, 1511, 1539, 1569, 1575, 1656, 2996, 3006, 3018, 3025, 3026, 3027, 3047, 3083, 3098, 3099, 3103, 3103, 3105, 3116, 3122, 3125, 3180, 3260, 3277, 3491, 3508, 3537, 3577, 3689
Zero-point energy: 933.1 kJ/mol
Entropy at 298.15 K (vibrations below 60 cm^-1 counted as 60): 598.8 J/(mol K)
Rotational constants (GHz): 0.464, 0.412, 0.295